**Conformers of O=CCC[C@@H](Cl)[N+](=O)[O-] (computed, gas phase, atoms numbered as in the SMILES, hydrogens last, ±0.1 kcal/mol)**

| conformer | shape | ΔE (kcal/mol) |
| --- | --- | --- |
| 1 | O1-C2-C3-C4 -4°; C2-C3-C4-C5 -65°; C3-C4-C5-Cl6 -177°; C4-C5-N7-O8 107° | 0.00 |
| 2 | O1-C2-C3-C4 0°; C2-C3-C4-C5 67°; C3-C4-C5-Cl6 63°; C4-C5-N7-O8 131° | 0.70 |
| 3 | O1-C2-C3-C4 -2°; C2-C3-C4-C5 177°; C3-C4-C5-Cl6 -62°; C4-C5-N7-O8 78° | 1.00 |
| 4 | O1-C2-C3-C4 -1°; C2-C3-C4-C5 -180°; C3-C4-C5-Cl6 66°; C4-C5-N7-O8 102° | 1.69 |
| 5 | O1-C2-C3-C4 -11°; C2-C3-C4-C5 -89°; C3-C4-C5-Cl6 -63°; C4-C5-N7-O8 95° | 1.81 |